Proton affinities, computed (gas phase, 298.15 K, ±0.03 eV)

**COc1cc(B(O)O)ccc1Cl**

{"ion_formed": "C[OH+]c1cc(B(O)O)ccc1Cl", "atom": "O", "proton_affinity_ev": 8.352}

**COc1cc(C(=CON=CC2CCCCN2)NC(C)=O)[nH]n1**

{"ion_formed": "COc1cc(C(=CON=CC2CCCCN2)NC(C)=O)[nH][nH+]1", "atom": "N", "proton_affinity_ev": 10.200}
{"ion_formed": "COc1cc(C(=CON=CC2CCCC[NH2+]2)NC(C)=O)[nH]n1", "atom": "N", "proton_affinity_ev": 10.044}
{"ion_formed": "COc1cc(C(=CO[NH+]=CC2CCCCN2)NC(C)=O)[nH]n1", "atom": "N", "proton_affinity_ev": 9.421}
{"ion_formed": "C[OH+]c1cc(C(=CON=CC2CCCCN2)NC(C)=O)[nH]n1", "atom": "O", "proton_affinity_ev": 8.455}

**COc1cc(C(=O)C2CCCSC2)cc(C(C)(C)C)c1**

{"ion_formed": "COc1cc(C(=[OH+])C2CCCSC2)cc(C(C)(C)C)c1", "atom": "O", "proton_affinity_ev": 9.178}
{"ion_formed": "COc1cc(C(=O)C2CCC[SH+]C2)cc(C(C)(C)C)c1", "atom": "S", "proton_affinity_ev": 8.972}
{"ion_formed": "C[OH+]c1cc(C(=O)C2CCCSC2)cc(C(C)(C)C)c1", "atom": "O", "proton_affinity_ev": 8.192}

**COc1cc(C(=O)N(c2ccccn2)[Si](C)(C)C)n[nH]1**

{"ion_formed": "COc1cc(C(=O)N(c2cccc[nH+]2)[Si](C)(C)C)n[nH]1", "atom": "N", "proton_affinity_ev": 10.376}
{"ion_formed": "COc1cc(C(=[OH+])N(c2ccccn2)[Si](C)(C)C)n[nH]1", "atom": "O", "proton_affinity_ev": 10.108}
{"ion_formed": "COc1cc(C(=O)N(c2ccccn2)[Si](C)(C)C)[nH+][nH]1", "atom": "N", "proton_affinity_ev": 9.994}
{"ion_formed": "C[OH+]c1cc(C(=O)N(c2ccccn2)[Si](C)(C)C)n[nH]1", "atom": "O", "proton_affinity_ev": 7.602}

**COc1cc(C(=O)O)cc(C(=O)NC2CCCC(N(C)C)CN2)c1**

{"ion_formed": "COc1cc(C(=O)O)cc(C(=O)NC2CCCC([NH+](C)C)CN2)c1", "atom": "N", "proton_affinity_ev": 10.313}
{"ion_formed": "COc1cc(C(=O)O)cc(C(=O)NC2CCCC(N(C)C)C[NH2+]2)c1", "atom": "N", "proton_affinity_ev": 10.284}
{"ion_formed": "COc1cc(C(=O)O)cc(C(=[OH+])NC2CCCC(N(C)C)CN2)c1", "atom": "O", "proton_affinity_ev": 9.978}
{"ion_formed": "COc1cc(C(=O)NC2CCCC(N(C)C)CN2)cc(C(O)=[OH+])c1", "atom": "O", "proton_affinity_ev": 8.737}
{"ion_formed": "C[OH+]c1cc(C(=O)O)cc(C(=O)NC2CCCC(N(C)C)CN2)c1", "atom": "O", "proton_affinity_ev": 8.045}

**COc1cc(C(=O)O[Si](C)(C)CNO)cc(C(F)(Cl)CN)c1**

{"ion_formed": "COc1cc(C(=O)O[Si](C)(C)C[NH2+]O)cc(C(F)(Cl)CN)c1", "atom": "N", "proton_affinity_ev": 9.905}
{"ion_formed": "COc1cc(C(=O)O[Si](C)(C)CNO)cc(C(F)(Cl)C[NH3+])c1", "atom": "N", "proton_affinity_ev": 9.844}
{"ion_formed": "COc1cc(C(=O)[OH+][Si](C)(C)CNO)cc(C(F)(Cl)CN)c1", "atom": "O", "proton_affinity_ev": 8.632}
{"ion_formed": "C[OH+]c1cc(C(=O)O[Si](C)(C)CNO)cc(C(F)(Cl)CN)c1", "atom": "O", "proton_affinity_ev": 8.138}

**COc1cc(C(F)(F)F)cc2scnc12**

{"ion_formed": "COc1cc(C(F)(F)F)cc2sc[nH+]c12", "atom": "N", "proton_affinity_ev": 9.468}
{"ion_formed": "C[OH+]c1cc(C(F)(F)F)cc2scnc12", "atom": "O", "proton_affinity_ev": 8.170}

**COc1cc(C(F)(F)F)cnc1O**

{"ion_formed": "COc1cc(C(F)(F)F)c[nH+]c1O", "atom": "N", "proton_affinity_ev": 9.430}
{"ion_formed": "C[OH+]c1cc(C(F)(F)F)cnc1O", "atom": "O", "proton_affinity_ev": 7.809}
{"ion_formed": "COc1cc(C(F)(F)F)cnc1[OH2+]", "atom": "O", "proton_affinity_ev": 7.612}